**Calculated effects of one substituent (gas phase, 298.15 K, from a machine-learned potential, ±2 kJ/mol)**

Bond dissociation enthalpy

substituent,molecule,product,bond dissociation enthalpy (kJ/mol)
hydroxymethyl,CN(C)CCCCCCO,CN(C)CCC[CH]CCO + [H],397
bromo,CN(C)CCCCCBr,CN(C)CCC[CH]CBr + [H],399
hydroxy,CN(C)CCCCCO,CN(C)CCC[CH]CO + [H],400
carboxy,CN(C)CCCCCC(=O)O,CN(C)CCC[CH]CC(=O)O + [H],404
methylsulfonyl,CN(C)CCCCCS(C)(=O)=O,CN(C)CCC[CH]CS(C)(=O)=O + [H],405
carbamoyl,CN(C)CCCCCC(N)=O,CN(C)CCC[CH]CC(N)=O + [H],405
methylthio,CSCCCCCN(C)C,CSC[CH]CCCN(C)C + [H],406
acetamido,CC(=O)NCCCCCN(C)C,CC(=O)NC[CH]CCCN(C)C + [H],407
chloro,CN(C)CCCCCCl,CN(C)CCC[CH]CCl + [H],408
mercapto,CN(C)CCCCCS,CN(C)CCC[CH]CS + [H],409
benzyl,CN(C)CCCCCCc1ccccc1,CN(C)CCC[CH]CCc1ccccc1 + [H],410
phenyl,CN(C)CCCCCc1ccccc1,CN(C)CCC[CH]Cc1ccccc1 + [H],411
acetyl,CC(=O)CCCCCN(C)C,CC(=O)C[CH]CCCN(C)C + [H],411
isopropyl,CC(C)CCCCCN(C)C,CC(C)C[CH]CCCN(C)C + [H],411
tert-butyl,CN(C)CCCCCC(C)(C)C,CN(C)CCC[CH]CC(C)(C)C + [H],411
ethyl,CCCCCCCN(C)C,CCC[CH]CCCN(C)C + [H],411
formyl,CN(C)CCCCCC=O,CN(C)CCC[CH]CC=O + [H],411
dimethylamino,CN(C)CCCCCN(C)C,CN(C)C[CH]CCCN(C)C + [H],412
aminomethyl,CN(C)CCCCCCN,CN(C)CCC[CH]CCN + [H],412
amino,CN(C)CCCCCN,CN(C)CCC[CH]CN + [H],412
vinyl,C=CCCCCCN(C)C,C=CC[CH]CCCN(C)C + [H],412
methoxycarbonyl,COC(=O)CCCCCN(C)C,COC(=O)C[CH]CCCN(C)C + [H],413
H,CCCCCN(C)C,C[CH]CCCN(C)C + [H],413
cyclopropyl,CN(C)CCCCCC1CC1,CN(C)CCC[CH]CC1CC1 + [H],414
methyl,CCCCCCN(C)C,CC[CH]CCCN(C)C + [H],414
cyano,CN(C)CCCCCC#N,CN(C)CCC[CH]CC#N + [H],415
nitro,CN(C)CCCCC[N+](=O)[O-],CN(C)CCC[CH]C[N+](=O)[O-] + [H],416
acetoxy,CC(=O)OCCCCCN(C)C,CC(=O)OC[CH]CCCN(C)C + [H],416
trifluoromethyl,CN(C)CCCCCC(F)(F)F,CN(C)CCC[CH]CC(F)(F)F + [H],416
ethynyl,C#CCCCCCN(C)C,C#CC[CH]CCCN(C)C + [H],417
methoxy,COCCCCCN(C)C,COC[CH]CCCN(C)C + [H],418
fluoro,CN(C)CCCCCF,CN(C)CCC[CH]CF + [H],419

Hydrogenation of the C=C bond with [H][H]

substituent,molecule,product,reaction enthalpy (kJ/mol)
methylsulfinyl,CS(=O)C1=CCC1,CS(=O)C1CCC1,-148
nitro,O=[N+]([O-])C1=CCC1,O=[N+]([O-])C1CCC1,-145
trifluoromethoxy,FC(F)(F)OC1=CCC1,FC(F)(F)OC1CCC1,-138
acetoxy,CC(=O)OC1=CCC1,CC(=O)OC1CCC1,-137
fluoro,FC1=CCC1,FC1CCC1,-137
cyanomethyl,N#CCC1=CCC1,N#CCC1CCC1,-136
oxiranyl,C1=C(C2CO2)CC1,C1CC(C2CO2)C1,-135
methoxymethyl,COCC1=CCC1,COCC1CCC1,-133
hydroxymethyl,OCC1=CCC1,OCC1CCC1,-131
cyano,N#CC1=CCC1,N#CC1CCC1,-131
isopropyl,CC(C)C1=CCC1,CC(C)C1CCC1,-130
carbamoyl,NC(=O)C1=CCC1,NC(=O)C1CCC1,-130
2-oxopropyl,CC(=O)CC1=CCC1,CC(=O)CC1CCC1,-130
phenoxy,C1=C(Oc2ccccc2)CC1,c1ccc(OC2CCC2)cc1,-130
aminomethyl,NCC1=CCC1,NCC1CCC1,-130
methoxycarbonyl,COC(=O)C1=CCC1,COC(=O)C1CCC1,-130
carboxy,O=C(O)C1=CCC1,O=C(O)C1CCC1,-129
mercapto,SC1=CCC1,SC1CCC1,-127
cyclopropyl,C1=C(C2CC2)CC1,C1CC(C2CC2)C1,-126
trimethylsilyl,C[Si](C)(C)C1=CCC1,C[Si](C)(C)C1CCC1,-125
dimethylphosphino,CP(C)C1=CCC1,CP(C)C1CCC1,-125
cyclobutyl,C1=C(C2CCC2)CC1,C1CC(C2CCC2)C1,-125
methyl,CC1=CCC1,CC1CCC1,-125
formyl,O=CC1=CCC1,O=CC1CCC1,-122
2-hydroxyethyl,OCCC1=CCC1,OCCC1CCC1,-122
ethynyl,C#CC1=CCC1,C#CC1CCC1,-121
methylthio,CSC1=CCC1,CSC1CCC1,-118
hydroxy,OC1=CCC1,OC1CCC1,-117
4-pyridyl,C1=C(c2ccncc2)CC1,c1cc(C2CCC2)ccn1,-116
dihydroxyboryl,OB(O)C1=CCC1,OB(O)C1CCC1,-115
4-(trifluoromethyl)phenyl,FC(F)(F)c1ccc(C2=CCC2)cc1,FC(F)(F)c1ccc(C2CCC2)cc1,-115
2-thienyl,C1=C(c2cccs2)CC1,c1csc(C2CCC2)c1,-114
4-chlorophenyl,Clc1ccc(C2=CCC2)cc1,Clc1ccc(C2CCC2)cc1,-114
4-fluorophenyl,Fc1ccc(C2=CCC2)cc1,Fc1ccc(C2CCC2)cc1,-114
phenyl,C1=C(c2ccccc2)CC1,c1ccc(C2CCC2)cc1,-114
4-methylphenyl,Cc1ccc(C2=CCC2)cc1,Cc1ccc(C2CCC2)cc1,-113
4-methoxyphenyl,COc1ccc(C2=CCC2)cc1,COc1ccc(C2CCC2)cc1,-112
dimethylamino,CN(C)C1=CCC1,CN(C)C1CCC1,-111
4-aminophenyl,Nc1ccc(C2=CCC2)cc1,Nc1ccc(C2CCC2)cc1,-111
amino,NC1=CCC1,NC1CCC1,-110

Loss of hydrogen from the alcohol

substituent,molecule,product,reaction enthalpy (kJ/mol)
methoxy,CCCC(O)OC,CCCC(=O)OC + [H][H],5
hydroxy,CCCC(O)O,CCCC(=O)O + [H][H],5
methylthio,CCCC(O)SC,CCCC(=O)SC + [H][H],28
4-nitrophenyl,CCCC(O)c1ccc([N+](=O)[O-])cc1,CCCC(=O)c1ccc([N+](=O)[O-])cc1 + [H][H],57
benzyl,CCCC(O)Cc1ccccc1,CCCC(=O)Cc1ccccc1 + [H][H],60
allyl,C=CCC(O)CCC,C=CCC(=O)CCC + [H][H],64
carbamoyl,CCCC(O)C(N)=O,CCCC(=O)C(N)=O + [H][H],68
methoxymethyl,CCCC(O)COC,CCCC(=O)COC + [H][H],71
fluoromethyl,CCCC(O)CF,CCCC(=O)CF + [H][H],71
formyl,CCCC(O)C=O,CCCC(=O)C=O + [H][H],82